Reaction enthalpies from bond strengths, calculated (isolated molecules, 298.15 K, bond dissociation enthalpies in kcal/mol, machine-learned potential, ±0.5 kcal/mol)

NCc1cc(C(=O)O)n[nH]1 + water (O) → O=C(O)c1cc(CO)[nH]n1 + ammonia (N): ΔH 5.1 kcal/mol
  broken: C-N in NCc1cc(C(=O)O)n[nH]1 76.5, O-H in water (O) 118.6
  formed: C-O in O=C(O)c1cc(CO)[nH]n1 82.8, N-H in ammonia (N) 107.2